**Computed electron affinities of radicals (gas phase, 298.15 K, ±0.02 eV)**

{"radical": "[C]#CCN(C)[N+](=O)[O-]", "anion": "[C-]#CCN(C)[N+](=O)[O-]", "electron_affinity_ev": 3.627}
{"radical": "C[C](C[N+](=O)[O-])C(=O)O", "anion": "C[C-](C[N+](=O)[O-])C(=O)O", "electron_affinity_ev": 2.346}
{"radical": "CC(C[N+](=O)[O-])C([O])=O", "anion": "CC(C[N+](=O)[O-])C(=O)[O-]", "electron_affinity_ev": 4.037}
{"radical": "CC([O])CCBr", "anion": "CC([O-])CCBr", "electron_affinity_ev": 2.320}
{"radical": "[C]#CCC(C)=NC", "anion": "[C-]#CCC(C)=NC", "electron_affinity_ev": 3.092}